Calculated reaction thermochemistry (gas phase, 298.15 K, from a machine-learned potential, ±0.6 kcal/mol)

| reaction | type | heat of reaction (kcal/mol) |
| --- | --- | --- |
| N#CC(O)CCCCCCl ⇌ O=CCCCCCCl + C#N | reverse of the addition of hydrogen cyanide to the carbonyl group | 12.7 |
| CN=CCCCCCS + O ⇌ O=CCCCCCS + CN | reverse of the imine formation with methylamine | 5.0 |
| OCCCCC(Cl)CCl + Cl ⇌ OCCCCCCCl + ClCl | reverse of the chlorination of a saturated carbon | 30.2 |
| OC(Cl)CCCCCS + Cl ⇌ OCCCCCCS + ClCl | reverse of the chlorination of a saturated carbon | 34.8 |
| NCCCCCS + Br ⇌ SCCCCCBr + N | reverse of the exchange of bromine for amino | -6.2 |
| CCCCCl + CCS ⇌ SCCCCCCl + C | reverse of the exchange of groups with methane | -2.7 |
| ClC(CBr)CCBr + Cl ⇌ BrCCCCBr + ClCl | reverse of the chlorination of a saturated carbon | 30.1 |
| CC(C)CCCCBr ⇌ BrCCCCC1CC1 + [H][H] | reverse of the opening of the three-membered ring with hydrogen | 37.4 |